Conformers of O=S(=O)(Nc1ccc(CCO)c(Br)c1)c1ncon1, computed (isolated molecules, atoms numbered as in the SMILES, hydrogens last, machine-learned potential, ±0.1 kcal/mol):

conformer	shape	energy above the lowest (kcal/mol)
1	O1-S2-N4-C5 -54°; S2-N4-C5-C6 -117°; C7-C8-C9-C10 -94°; C8-C9-C10-O11 63°; C9-C10-O11-H27 -69°	0.00
2	O1-S2-N4-C5 172°; S2-N4-C5-C6 66°; C7-C8-C9-C10 94°; C8-C9-C10-O11 -179°; C9-C10-O11-H27 -176°	0.48
3	O1-S2-N4-C5 -54°; S2-N4-C5-C6 -119°; C7-C8-C9-C10 -94°; C8-C9-C10-O11 64°; C9-C10-O11-H27 73°	1.33
4	O1-S2-N4-C5 -179°; S2-N4-C5-C6 121°; C7-C8-C9-C10 95°; C8-C9-C10-O11 -180°; C9-C10-O11-H27 -176°	1.34
5	O1-S2-N4-C5 -177°; S2-N4-C5-C6 -60°; C7-C8-C9-C10 98°; C8-C9-C10-O11 -62°; C9-C10-O11-H27 -69°	1.53